Reaction enthalpies from bond strengths, computed (isolated molecules, 298.15 K, bond dissociation enthalpies in kJ/mol, from a machine-learned potential, ±2 kJ/mol)

COC(C#N)(CC#N)OC + Br → COC(C#N)(CBr)OC + C#N; broken C-C in COC(C#N)(CC#N)OC 497.8, Br-H in Br 364.7; formed C-Br in COC(C#N)(CBr)OC 292.1, C-H in C#N 528.3; ΔH 862.5 - 820.4 = 42.1 kJ/mol

CC#CCC#N + CCl → CCC#N + CC#CCl; broken C-C in CC#CCC#N 477.3, C-Cl in CCl 349.7; formed C-C in CCC#N 350.1, C-Cl in CC#CCl 458.8; ΔH 827.0 - 808.9 = 18.1 kJ/mol